**Geometry, calculated (gas phase, Å, at the energy minimum)**

21
C7H9NO4
C -0.294 1.293 1.140
H -1.108 -0.646 0.903
H 0.822 -1.450 2.095
C 0.033 -0.217 -0.853
O 1.039 -2.111 -2.031
H 0.958 1.086 2.948
H -2.015 -0.625 -3.466
C -1.254 -0.137 -1.663
O -2.249 0.377 -1.186
C -0.183 -0.125 0.654
C 0.364 1.769 2.354
H 1.883 -0.244 1.319
C 1.021 -0.897 1.183
O 1.350 -1.862 0.164
N -1.171 -0.608 -2.924
H -1.179 1.811 0.793
O 0.906 2.068 1.063
H -0.047 2.618 2.884
H -0.399 -1.209 -3.169
H 0.681 0.602 -1.186
C 0.842 -1.491 -1.022
SMILES: NC(=O)[C@@H]1C(=O)OC[C@H]1[C@H]1CO1

17
C5H7NO4
O 1.706 0.251 1.719
H -1.877 -0.831 -0.707
C -0.420 -2.065 0.332
C 0.010 1.550 -0.452
C 0.836 -0.324 1.123
N 0.844 2.411 0.155
H -1.079 0.555 1.068
H -0.222 -0.133 -2.195
C -0.802 -0.873 -0.529
H 1.131 3.221 -0.364
H -1.209 -2.336 1.032
C -0.312 0.287 0.334
O -0.516 1.751 -1.536
H 1.392 2.085 0.937
O 0.736 -1.659 1.093
O -0.084 -0.971 -1.735
H -0.135 -2.918 -0.274
SMILES: NC(=O)[C@@H]1C(=O)OC[C@@H]1O

17
C5H7NO4
O 2.225 1.128 -0.338
H -0.692 -0.414 1.531
N 1.778 -1.597 -0.996
O -0.306 -2.317 -0.443
O -2.302 -0.207 0.258
C 0.047 0.015 -0.433
H -1.193 1.921 1.954
C -1.010 0.155 0.652
C 1.065 1.063 -0.036
C -0.927 1.644 0.940
H 2.409 -0.812 -1.000
H -0.395 0.340 -1.380
O 0.466 1.977 0.749
H -2.251 -1.144 0.034
H 2.115 -2.536 -1.104
H -1.532 2.202 0.227
C 0.503 -1.418 -0.615
SMILES: NC(=O)[C@@H]1C(=O)OC[C@H]1O

16
C5H6BrNO3
H -1.451 -0.764 0.479
H 1.098 -2.556 -1.824
C 1.066 -1.065 -0.448
O -2.513 1.839 1.154
H 1.667 1.454 1.144
C -1.458 1.323 0.961
N 0.696 -1.663 -1.604
C 0.777 0.836 1.194
C -1.141 0.169 0.011
Br -2.150 0.312 -1.624
C 0.369 0.252 -0.156
O 1.902 -1.526 0.305
H 0.594 0.963 -0.954
O -0.321 1.678 1.593
H 0.920 0.052 1.933
H -0.056 -1.303 -2.164
SMILES: NC(=O)[C@@H]1COC(=O)[C@H]1Br

19
C6H7NO5
H 0.199 -2.380 -1.460
O 1.767 -1.526 -0.454
H 0.099 -2.491 0.311
H -3.377 0.425 0.707
C 0.579 1.838 0.005
O -0.425 2.384 -0.379
O -2.118 -1.742 0.674
O 1.706 2.499 0.211
O 3.029 0.182 0.238
C 0.355 -1.849 -0.527
N -2.490 0.452 0.238
C 0.606 0.350 0.328
H -0.523 -0.087 -1.438
C -0.386 -0.518 -0.445
H -2.086 1.327 -0.059
C -1.751 -0.675 0.217
C 1.944 -0.311 0.047
H 2.429 1.859 0.378
H 0.442 0.264 1.408
SMILES: NC(=O)[C@@H]1COC(=O)[C@H]1C(=O)O

18
C5H8N2O3
H -0.033 0.649 2.502
H -1.548 -0.387 -1.035
C -0.533 -0.155 -0.713
C 0.817 1.442 0.395
N 0.464 -2.066 0.462
H 0.630 0.304 -2.502
H -1.273 1.491 0.403
O 1.138 1.503 -0.906
H -1.551 0.112 2.203
N -0.601 0.102 1.862
C 0.131 0.816 -1.687
O 0.572 -1.964 -1.796
C 0.237 -1.483 -0.728
H -0.569 1.558 -2.068
O 1.486 1.895 1.279
H 0.182 -1.595 1.312
H 0.962 -2.937 0.467
C -0.509 0.717 0.551
SMILES: NC(=O)[C@@H]1COC(=O)[C@@H]1N